# Conformers (computed, isolated molecules, atoms numbered as in the SMILES, hydrogens last, from a machine-learned potential, ±0.1 kcal/mol)

## C[C@]1(Cl)SCC[C@H]1C(=O)N[C@H]1C[C@@H](NO)CCS1

conformer,shape,energy above the lowest (kcal/mol)
1,C6-C7-C8-O9 -167°; C7-C8-N10-C11 174°; C8-N10-C11-C12 117°; C12-C13-N14-O15 -165°; C13-N14-O15-H33 -126°; N10 on C11 equatorial; N14 on C13 equatorial,0.00
2,C6-C7-C8-O9 -157°; C7-C8-N10-C11 171°; C8-N10-C11-C12 144°; C12-C13-N14-O15 -180°; C13-N14-O15-H33 126°; N10 on C11 equatorial; N14 on C13 equatorial,0.01
3,C6-C7-C8-O9 15°; C7-C8-N10-C11 -179°; C8-N10-C11-C12 130°; C12-C13-N14-O15 -74°; C13-N14-O15-H33 126°; N10 on C11 equatorial; N14 on C13 equatorial,0.75
4,C6-C7-C8-O9 5°; C7-C8-N10-C11 165°; C8-N10-C11-C12 76°; C12-C13-N14-O15 173°; C13-N14-O15-H33 127°; N10 on C11 axial; N14 on C13 axial,1.83
5,C6-C7-C8-O9 19°; C7-C8-N10-C11 -168°; C8-N10-C11-C12 -53°; C12-C13-N14-O15 -72°; C13-N14-O15-H33 124°; N10 on C11 equatorial; N14 on C13 equatorial,3.97

## C[C@]1(Cl)SCC[C@H]1C(=O)N[C@@H]1C[C@H](NO)CCS1

conformer,shape,energy above the lowest (kcal/mol)
1,C6-C7-C8-O9 -164°; C7-C8-N10-C11 172°; C8-N10-C11-C12 -85°; C12-C13-N14-O15 164°; C13-N14-O15-H33 127°; N10 on C11 equatorial; N14 on C13 equatorial,0.00
2,C6-C7-C8-O9 -161°; C7-C8-N10-C11 172°; C8-N10-C11-C12 -85°; C12-C13-N14-O15 -179°; C13-N14-O15-H33 -125°; N10 on C11 equatorial; N14 on C13 equatorial,0.61
3,C6-C7-C8-O9 -164°; C7-C8-N10-C11 172°; C8-N10-C11-C12 -87°; C12-C13-N14-O15 -55°; C13-N14-O15-H33 -126°; N10 on C11 equatorial; N14 on C13 equatorial,0.78
4,C6-C7-C8-O9 16°; C7-C8-N10-C11 -178°; C8-N10-C11-C12 -91°; C12-C13-N14-O15 165°; C13-N14-O15-H33 126°; N10 on C11 equatorial; N14 on C13 equatorial,1.83
5,C6-C7-C8-O9 19°; C7-C8-N10-C11 -172°; C8-N10-C11-C12 -138°; C12-C13-N14-O15 73°; C13-N14-O15-H33 -126°; N10 on C11 equatorial; N14 on C13 equatorial,1.85

## C=C(C)C=C=CCCCl

conformer,shape,energy above the lowest (kcal/mol)
1,C1-C2-C4-C5 179°; C5-C6-C7-C8 124°; C6-C7-C8-Cl9 -66°,0.00
2,C1-C2-C4-C5 179°; C5-C6-C7-C8 -114°; C6-C7-C8-Cl9 -64°,0.03
3,C1-C2-C4-C5 179°; C5-C6-C7-C8 118°; C6-C7-C8-Cl9 -66°,0.61
4,C1-C2-C4-C5 5°; C5-C6-C7-C8 -1°; C6-C7-C8-Cl9 179°,2.74
5,C1-C2-C4-C5 13°; C5-C6-C7-C8 -111°; C6-C7-C8-Cl9 -176°,3.05

## FC(F)(F)C/C=N/CCc1ccccc1

conformer,shape,energy above the lowest (kcal/mol)
1,F1-C2-C5-C6 -60°; C2-C5-C6-N7 131°; C6-N7-C8-C9 -105°; N7-C8-C9-C10 65°; C8-C9-C10-C11 -96°,0.00
2,F1-C2-C5-C6 -57°; C2-C5-C6-N7 -124°; C6-N7-C8-C9 -111°; N7-C8-C9-C10 71°; C8-C9-C10-C11 85°,0.01
3,F1-C2-C5-C6 -66°; C2-C5-C6-N7 118°; C6-N7-C8-C9 105°; N7-C8-C9-C10 -70°; C8-C9-C10-C11 -80°,0.02
4,F1-C2-C5-C6 62°; C2-C5-C6-N7 -127°; C6-N7-C8-C9 -113°; N7-C8-C9-C10 68°; C8-C9-C10-C11 82°,0.05
5,F1-C2-C5-C6 -61°; C2-C5-C6-N7 127°; C6-N7-C8-C9 -119°; N7-C8-C9-C10 -179°; C8-C9-C10-C11 -91°,1.14